# Computed deprotonation enthalpies (isolated molecules, 298.15 K, from a machine-learned potential, ±0.018 eV)

## OCC#CCl

ion formed	atom	deprotonation enthalpy (eV)
[O-]CC#CCl	O	15.943

## OCCC#CCBr

ion formed	atom	deprotonation enthalpy (eV)
[O-]CCC#CCBr	O	16.015